# Geometry and vibrations, calculated (gas phase, Å, at the energy minimum)

## CO[C@@H]1[C@@H](NO)CCC[C@@]1(OC(F)(F)F)S[C@H]1CCNC1, C12H21F3N2O3S

42
C12H21F3N2O3S
C -1.100 2.265 1.032
O -0.463 1.629 -0.067
C 0.817 1.118 0.242
C 1.882 1.858 -0.575
N 1.774 3.308 -0.463
O 1.811 3.658 0.938
C 3.266 1.377 -0.177
C 3.391 -0.124 -0.398
C 2.288 -0.901 0.320
C 0.878 -0.399 0.007
O 0.489 -0.557 -1.377
C 0.706 -1.685 -2.069
F -0.131 -1.689 -3.099
F 1.947 -1.753 -2.571
F 0.519 -2.803 -1.373
S -0.255 -1.283 1.143
C -1.887 -1.110 0.365
C -2.385 -2.344 -0.419
C -3.839 -2.541 0.067
N -4.221 -1.337 0.818
C -2.973 -0.905 1.435
H -2.098 2.539 0.696
H -0.556 3.159 1.339
H -1.178 1.583 1.881
H 1.033 1.268 1.303
H 1.703 1.653 -1.634
H 0.825 3.551 -0.733
H 2.544 4.275 0.976
H 4.014 1.916 -0.759
H 3.430 1.619 0.875
H 4.356 -0.480 -0.036
H 3.357 -0.335 -1.465
H 2.350 -1.967 0.106
H 2.412 -0.793 1.401
H -1.836 -0.234 -0.276
H -2.337 -2.160 -1.491
H -1.770 -3.216 -0.206
H -3.896 -3.392 0.746
H -4.543 -2.718 -0.744
H -4.513 -0.625 0.158
H -2.773 -1.547 2.298
H -3.036 0.122 1.784

Vibrational wavenumbers, cm⁻¹: 29, 40, 44, 62, 69, 74, 105, 119, 126, 142, 157, 181, 191, 205, 224, 228, 241, 273, 278, 300, 315, 335, 348, 356, 406, 427, 446, 471, 499, 515, 541, 573, 576, 626, 647, 658, 711, 764, 769, 835, 838, 855, 860, 863, 890, 914, 930, 943, 947, 962, 986, 1006, 1030, 1037, 1038, 1066, 1074, 1081, 1102, 1121, 1130, 1147, 1161, 1184, 1190, 1191, 1193, 1219, 1235, 1239, 1250, 1266, 1270, 1279, 1294, 1300, 1308, 1321, 1333, 1336, 1350, 1353, 1371, 1373, 1379, 1394, 1411, 1417, 1468, 1484, 1491, 1496, 1500, 1502, 1503, 1507, 1514, 1519, 1530, 3022, 3030, 3039, 3040, 3048, 3054, 3060, 3064, 3072, 3094, 3095, 3109, 3110, 3117, 3123, 3127, 3133, 3135, 3480, 3498, 3841
Zero-point energy: 910 kJ/mol
Entropy at 298.15 K (vibrations below 60 cm^-1 counted as 60): 633.9 J/(mol K)
Rotational constants (GHz): 0.384, 0.242, 0.176

## CO[C@@H]1[C@H](NO)CCC[C@@]1(OC(F)(F)F)S[C@@H]1CCNC1, C12H21F3N2O3S

42
C12H21F3N2O3S
C 0.900 -1.098 -2.409
O 0.350 -0.340 -1.354
C -0.202 -1.116 -0.325
C -1.323 -2.061 -0.804
N -2.247 -1.348 -1.683
O -3.263 -2.291 -2.075
C -1.974 -2.777 0.380
C -2.426 -1.808 1.462
C -1.243 -0.984 1.947
C -0.619 -0.168 0.809
O -1.614 0.691 0.185
C -2.079 1.814 0.753
F -2.343 1.700 2.055
F -3.216 2.120 0.135
F -1.257 2.853 0.608
S 0.759 0.719 1.578
C 1.563 1.693 0.276
C 2.793 1.035 -0.388
C 3.966 1.892 0.081
N 3.348 3.212 0.188
C 2.122 2.964 0.940
H 1.595 -1.854 -2.029
H 0.121 -1.581 -3.001
H 1.445 -0.403 -3.041
H 0.573 -1.762 0.114
H -0.853 -2.820 -1.433
H -2.747 -0.648 -1.147
H -3.258 -2.207 -3.030
H -1.242 -3.470 0.807
H -2.804 -3.375 0.008
H -3.213 -1.151 1.086
H -2.853 -2.355 2.303
H -0.464 -1.651 2.322
H -1.517 -0.319 2.762
H 0.808 1.938 -0.462
H 2.692 1.103 -1.469
H 2.897 -0.012 -0.115
H 4.796 1.905 -0.622
H 4.334 1.525 1.050
H 3.946 3.875 0.661
H 2.321 2.764 2.004
H 1.429 3.800 0.874

Vibrational wavenumbers, cm⁻¹: 27, 47, 60, 66, 76, 82, 92, 110, 123, 135, 156, 177, 199, 212, 233, 251, 260, 279, 298, 304, 315, 338, 352, 356, 404, 433, 454, 468, 502, 555, 563, 572, 608, 617, 630, 662, 705, 708, 767, 800, 847, 862, 878, 893, 893, 927, 947, 952, 966, 972, 994, 1012, 1013, 1041, 1048, 1074, 1083, 1089, 1104, 1112, 1132, 1139, 1169, 1180, 1185, 1190, 1204, 1212, 1216, 1236, 1245, 1252, 1263, 1277, 1283, 1307, 1311, 1314, 1328, 1332, 1338, 1362, 1374, 1379, 1384, 1399, 1400, 1415, 1440, 1478, 1484, 1487, 1495, 1496, 1504, 1506, 1511, 1523, 1526, 2947, 2956, 2967, 2998, 3025, 3046, 3052, 3053, 3075, 3079, 3095, 3100, 3109, 3113, 3129, 3133, 3138, 3152, 3517, 3539, 3838
Zero-point energy: 909 kJ/mol
Entropy at 298.15 K (vibrations below 60 cm^-1 counted as 60): 630.2 J/(mol K)
Rotational constants (GHz): 0.408, 0.229, 0.185

## CO[C@@H]1[C@@H](C(F)F)CC[C@H]1NS(=O)(=O)c1cccc(C#N)c1, C14H16F2N2O3S

38
C14H16F2N2O3S
C 0.229 2.483 -1.357
O -0.927 1.699 -1.570
C -0.960 0.539 -0.762
C -2.013 -0.404 -1.380
C -1.494 -1.799 -1.594
F -1.080 -2.346 -0.402
F -0.406 -1.789 -2.402
C -3.243 -0.365 -0.448
C -3.010 0.868 0.429
C -1.500 0.870 0.644
N -1.139 -0.138 1.643
S 0.179 0.023 2.576
O 0.179 -1.109 3.442
O 0.195 1.363 3.061
C 1.581 -0.141 1.506
C 2.340 0.976 1.183
C 3.409 0.845 0.301
C 3.710 -0.390 -0.253
C 2.944 -1.509 0.087
C 3.264 -2.789 -0.479
N 3.529 -3.817 -0.941
C 1.877 -1.392 0.974
H 0.153 3.343 -2.016
H 1.131 1.914 -1.600
H 0.303 2.832 -0.324
H 0.035 0.084 -0.725
H -2.256 -0.005 -2.364
H -2.230 -2.481 -2.018
H -3.281 -1.263 0.171
H -4.176 -0.317 -1.003
H -3.559 0.849 1.367
H -3.278 1.770 -0.121
H -1.129 1.824 1.010
H -1.301 -1.104 1.389
H 2.091 1.929 1.628
H 4.007 1.708 0.047
H 4.535 -0.500 -0.942
H 1.292 -2.260 1.245

Vibrational wavenumbers, cm⁻¹: 13, 21, 42, 58, 78, 92, 100, 115, 131, 148, 171, 184, 199, 207, 215, 244, 278, 288, 308, 339, 372, 380, 397, 420, 443, 458, 470, 528, 530, 551, 556, 568, 607, 610, 628, 698, 699, 709, 729, 818, 857, 873, 896, 912, 923, 938, 955, 957, 975, 1010, 1014, 1023, 1042, 1068, 1095, 1108, 1112, 1121, 1148, 1151, 1165, 1186, 1187, 1194, 1202, 1214, 1233, 1239, 1269, 1299, 1303, 1307, 1320, 1334, 1339, 1355, 1374, 1391, 1407, 1420, 1423, 1446, 1479, 1483, 1490, 1502, 1510, 1513, 1518, 1620, 1645, 2285, 3003, 3042, 3053, 3064, 3072, 3091, 3106, 3120, 3124, 3136, 3146, 3198, 3208, 3212, 3218, 3565
Zero-point energy: 775 kJ/mol
Entropy at 298.15 K (vibrations below 60 cm^-1 counted as 60): 618.7 J/(mol K)
Rotational constants (GHz): 0.320, 0.251, 0.205

## CO[C@@H]1[C@@H](NS(=O)(=O)c2cccc(C#N)c2)CC[C@@H]1C(F)F, C14H16F2N2O3S

38
C14H16F2N2O3S
C 0.215 2.820 -2.075
O -0.880 2.186 -1.439
C -0.523 0.941 -0.872
C -0.688 -0.158 -1.927
N -0.123 -1.421 -1.431
S 1.499 -1.597 -1.278
O 1.758 -2.983 -1.495
O 2.169 -0.578 -2.022
C 1.783 -1.253 0.432
C 2.558 -0.161 0.798
C 2.765 0.108 2.148
C 2.203 -0.709 3.116
C 1.437 -1.816 2.733
C 0.861 -2.668 3.734
N 0.399 -3.355 4.543
C 1.225 -2.096 1.386
C -2.210 -0.302 -2.030
C -2.779 0.092 -0.647
C -1.566 0.565 0.172
C -1.870 1.688 1.120
F -2.781 1.278 2.045
F -0.739 2.030 1.803
H 0.986 3.077 -1.344
H -0.165 3.728 -2.533
H 0.660 2.186 -2.844
H 0.484 0.998 -0.456
H -0.226 0.126 -2.872
H -0.504 -2.254 -1.858
H 2.986 0.466 0.029
H 3.359 0.960 2.442
H 2.348 -0.503 4.166
H 0.637 -2.953 1.090
H -2.572 0.378 -2.797
H -2.494 -1.311 -2.330
H -3.503 0.899 -0.753
H -3.285 -0.733 -0.154
H -1.167 -0.257 0.769
H -2.254 2.583 0.636

Vibrational wavenumbers, cm⁻¹: 12, 17, 31, 40, 61, 72, 95, 102, 112, 136, 139, 168, 176, 193, 211, 242, 277, 301, 308, 329, 355, 378, 388, 405, 412, 441, 468, 478, 536, 540, 562, 570, 587, 611, 640, 696, 698, 735, 756, 817, 818, 855, 894, 909, 919, 920, 959, 971, 984, 1012, 1014, 1026, 1068, 1092, 1097, 1109, 1117, 1120, 1129, 1164, 1178, 1183, 1187, 1188, 1218, 1227, 1233, 1242, 1284, 1299, 1304, 1314, 1328, 1338, 1340, 1350, 1376, 1387, 1394, 1416, 1434, 1449, 1451, 1486, 1490, 1503, 1511, 1513, 1516, 1621, 1647, 2285, 3013, 3066, 3070, 3074, 3076, 3078, 3085, 3118, 3129, 3135, 3149, 3202, 3208, 3212, 3221, 3563
Zero-point energy: 774 kJ/mol
Entropy at 298.15 K (vibrations below 60 cm^-1 counted as 60): 632.8 J/(mol K)
Rotational constants (GHz): 0.311, 0.237, 0.181